## Calculated electron affinities of radicals (isolated molecules, 298.15 K, ±0.5 kcal/mol)

radical,anion,electron affinity (kcal/mol)
[CH2]C(=O)C1CCNC1,[CH2-]C(=O)C1CCNC1,46.1
CC(=O)[C]1CCNC1,CC(=O)[C-]1CCNC1,34.4
CC(=O)C1CC[N]C1,CC(=O)C1CC[N-]C1,27.6